Bonds broken and formed, calculated (gas phase, 298.15 K, bond dissociation enthalpies in kcal/mol, machine-learned potential, ±0.4 kcal/mol)

O=[N+]([O-])C1CS1 + Cl → O=[N+]([O-])C1(Cl)CS1 + [H][H]: ΔH 22.2 kcal/mol
  broken: C-H in O=[N+]([O-])C1CS1 102.2, Cl-H in Cl 103.0
  formed: C-Cl in O=[N+]([O-])C1(Cl)CS1 78.9, H-H in [H][H] 104.1

OCCC1CS1 + ClCl → Cl + OCCC1SC1Cl: ΔH -27.2 kcal/mol
  broken: H-C in OCCC1CS1 101.3, Cl-Cl in ClCl 57.8
  formed: H-Cl in Cl 103.0, C-Cl in OCCC1SC1Cl 83.3